Conformers, computed (isolated molecules, atoms numbered as in the SMILES, hydrogens last, ±0.004 eV):

C1CC[C@]23CCN[C@H]2CC[C@H]3C1:

conformer	shape	relative energy (eV)
1	C5 on C4 axial; C8 on C4 equatorial; C10 on C11 equatorial	0.000
2	differs in other angles	0.215
3	differs in other angles	0.240

C1CC[C@]23CCN[C@H]2CC[C@@H]3C1:

conformer	shape	relative energy (eV)
1	C5 on C4 axial; C8 on C4 equatorial; C10 on C11 axial	0.000
2	differs in other angles	0.081
3	differs in other angles	0.097
4	differs in other angles	0.163